# Computed tautomeric equilibria (isolated molecules, 298.15 K, ±0.5 kcal/mol)

tautomer A: tautomer B; ΔH (A to B) (kcal/mol); ΔG (A to B) (kcal/mol)
CS(=O)(=O)c1ccc2[nH]c(S(C)(=O)=O)nc2c1: CS(=O)(=O)c1ccc2nc(S(C)(=O)=O)[nH]c2c1; 0.1; 0.1
N#CC(N)C(O)=NC=C(N)O: N#CC(N)C(=O)NCC(N)=O; -29.0; -29.1
N#CC(N)=C(O)NCC(N)=O: N#CC(N)C(=O)NCC(N)=O; -15.4; -15.4
N#CC(N)C(=O)NCC(=N)O: N#CC(N)C(=O)NCC(N)=O; -12.2; -12.7
N#CC(=N)C(O)NC=C(N)O: N#CC(N)C(=O)NCC(N)=O; -47.0; -46.7
CC(C)C1=CC(=Cc2ccccc2)NC=C1: CC(C)c1ccnc(Cc2ccccc2)c1; -17.4; -17.3